# Calculated tautomers (gas phase, 298.15 K, ±0.02 eV)

tautomer A: tautomer B; ΔH (A to B) (eV); ΔG (A to B) (eV)
- O=[N+]([O-])CBc1ccc([N+](=O)[O-])cc1: O=[N+]([O-])c1ccc(BC=[N+]([O-])O)cc1; 0.226; 0.228
- O=[N+]([O-])CBc1ccncc1: [O-][N+](O)=CBc1ccncc1; 0.230; 0.226